# Tautomers, calculated (isolated molecules, 298.15 K, ±1.4 to 4 kJ/mol)

tautomer A: tautomer B; ΔH (A to B) (kJ/mol); ΔG (A to B) (kJ/mol); B at equilibrium (%)
CC(=O)n1cccc1: C=C(O)n1cccc1; 87.9; 88.1; <1
CCCC(C)C[N+](=O)[O-]: CCCC(C)C=[N+]([O-])O; 49.1; 50.8; <1
CN(Cc1ccco1)C(=O)CC(F)F: CN(Cc1ccco1)C(O)=CC(F)F; 85.8; 90.0; <1
COC(NC(=O)c1ccccc1)C(C)(CS(C)(=O)=O)c1nnns1: COC(N=C(O)c1ccccc1)C(C)(CS(C)(=O)=O)c1nnns1; 55.2; 62.3; <1
C=C(C)C(CCOC)N=O: C=C(C)C(CCOC)=NO; -80.5; -78.1; >99
N#CC=CC=CS: N#CC=CCC=S; 31.3; 30.3; <1
CSC1(NO)CC(C(=O)CSc2cnnc3ccccc23)CS1: CSC1(NO)CC(=C(O)CSc2cnnc3ccccc23)CS1; 37.2; 33.9; <1
CSC1(NO)CC(C(=O)CSc2cnnc3ccccc23)CS1: CSC1(NO)CC(C(O)=CSc2cnnc3ccccc23)CS1; 22.8; 17.9; <1
CN(C)C1CCCC([N+](=O)[O-])N1: CN(C)C1CCCC(=[N+]([O-])O)N1; 39.5; 38.1; <1